Geometry and vibrations, calculated (isolated molecules, Å, at the energy minimum)

CC(=O)N1CC[C@H](N)C1, C6H12N2O:

Frequencies (harmonic, cm-1): 44, 114, 134, 188, 207, 224, 287, 353, 400, 427, 530, 597, 627, 702, 804, 853, 889, 897, 941, 982, 1008, 1028, 1041, 1058, 1096, 1142, 1185, 1204, 1237, 1256, 1278, 1337, 1358, 1376, 1388, 1394, 1405, 1466, 1487, 1489, 1495, 1515, 1525, 1660, 1721, 3019, 3042, 3048, 3048, 3062, 3097, 3098, 3118, 3118, 3171, 3502, 3588
Zero-point energy: 116.2 kcal/mol
Entropy at 298.15 K (vibrations below 60 cm^-1 counted as 60): 393.8 J/(mol K)
Rotational constants (GHz): 3.134, 1.143, 0.974

21
CC(=O)N1CC[C@H](N)C1 C6H12N2O
C 0.92 -0.56 2.70
C 0.75 -1.22 1.36
O 0.92 -2.42 1.19
N 0.41 -0.40 0.33
C 0.13 1.03 0.40
C 0.08 1.43 -1.07
C -0.52 0.19 -1.74
N -1.95 0.15 -1.46
C 0.16 -0.95 -1.00
H 1.09 -1.33 3.44
H 0.03 0.02 2.97
H 1.77 0.13 2.69
H 0.91 1.55 0.95
H -0.83 1.21 0.89
H 1.08 1.60 -1.45
H -0.52 2.32 -1.24
H -0.28 0.16 -2.81
H -2.36 -0.72 -1.79
H -2.43 0.90 -1.96
H -0.46 -1.85 -0.93
H 1.10 -1.24 -1.48

CC(=O)N1CC[C@H]([N+](=O)[O-])C1, C6H10N2O3:

Frequencies (harmonic, cm-1): 19, 28, 97, 121, 156, 193, 211, 271, 314, 387, 439, 524, 593, 604, 624, 719, 768, 840, 865, 885, 943, 972, 994, 1023, 1059, 1074, 1111, 1117, 1210, 1230, 1254, 1261, 1311, 1340, 1353, 1371, 1384, 1392, 1412, 1458, 1481, 1483, 1494, 1522, 1532, 1613, 1731, 3048, 3050, 3057, 3075, 3102, 3120, 3120, 3147, 3154, 3175
Zero-point energy: 107.0 kcal/mol
Entropy at 298.15 K (vibrations below 60 cm^-1 counted as 60): 428.0 J/(mol K)
Rotational constants (GHz): 2.037, 0.752, 0.683

21
CC(=O)N1CC[C@H]([N+](=O)[O-])C1 C6H10N2O3
C 1.84 0.38 -2.19
C 0.84 1.13 -1.34
O 0.47 2.26 -1.61
N 0.37 0.48 -0.25
C 0.73 -0.87 0.18
C -0.02 -1.03 1.50
C -1.18 -0.05 1.41
N -2.35 -0.65 0.68
O -2.15 -1.59 -0.07
O -3.44 -0.13 0.88
C -0.64 1.11 0.59
H 2.74 0.16 -1.61
H 1.42 -0.57 -2.52
H 2.09 0.99 -3.04
H 0.39 -1.61 -0.55
H 1.81 -0.97 0.31
H 0.61 -0.70 2.33
H -0.34 -2.05 1.69
H -1.59 0.26 2.37
H -0.20 1.86 1.25
H -1.40 1.60 -0.02

CC(=O)N[C@H]1CCN(C#N)C1, C7H11N3O:

Frequencies (harmonic, cm-1): 40, 42, 51, 90, 134, 160, 169, 217, 330, 393, 416, 454, 523, 549, 585, 619, 643, 737, 812, 855, 918, 939, 953, 1011, 1015, 1046, 1061, 1088, 1152, 1173, 1188, 1217, 1248, 1276, 1287, 1308, 1332, 1369, 1378, 1395, 1410, 1480, 1494, 1498, 1524, 1538, 1544, 1745, 2275, 3036, 3059, 3065, 3074, 3111, 3117, 3128, 3145, 3146, 3149, 3638
Zero-point energy: 114.9 kcal/mol
Entropy at 298.15 K (vibrations below 60 cm^-1 counted as 60): 445.4 J/(mol K)
Rotational constants (GHz): 2.714, 0.571, 0.537

22
CC(=O)N[C@H]1CCN(C#N)C1 C7H11N3O
C -2.10 2.57 0.41
C -0.68 2.07 0.48
O 0.18 2.63 1.14
N -0.41 0.95 -0.25
C 0.91 0.35 -0.21
C 1.11 -0.50 1.05
C 0.35 -1.79 0.76
N 0.25 -1.81 -0.72
C 0.24 -2.98 -1.36
N 0.21 -4.00 -1.92
C 1.02 -0.70 -1.31
H -2.08 3.60 0.06
H -2.52 2.57 1.41
H -2.73 1.98 -0.25
H -1.16 0.45 -0.69
H 1.65 1.13 -0.29
H 2.17 -0.70 1.18
H 0.75 0.02 1.94
H 0.87 -2.68 1.12
H -0.66 -1.79 1.18
H 2.06 -0.97 -1.47
H 0.57 -0.38 -2.25

CC(=O)N[C@H]1CCN(C(=O)O)C1, C7H12N2O3:

Frequencies (harmonic, cm-1): 24, 40, 58, 71, 130, 136, 180, 198, 219, 319, 352, 386, 451, 455, 539, 564, 616, 633, 674, 735, 783, 816, 875, 919, 934, 953, 1009, 1014, 1045, 1060, 1088, 1107, 1160, 1193, 1222, 1247, 1251, 1280, 1287, 1314, 1333, 1376, 1380, 1397, 1410, 1480, 1493, 1495, 1498, 1525, 1536, 1548, 1744, 1792, 3049, 3054, 3058, 3068, 3108, 3110, 3116, 3142, 3150, 3150, 3652, 3811
Zero-point energy: 125.5 kcal/mol
Entropy at 298.15 K (vibrations below 60 cm^-1 counted as 60): 466.6 J/(mol K)
Rotational constants (GHz): 1.981, 0.482, 0.462

24
CC(=O)N[C@H]1CCN(C(=O)O)C1 C7H12N2O3
C 1.79 3.02 -0.49
C 1.03 1.92 -1.19
O 1.19 1.68 -2.38
N 0.17 1.21 -0.43
C -0.63 0.14 -1.00
C 0.22 -1.11 -1.25
C 0.38 -1.72 0.15
N -0.86 -1.30 0.81
C -1.25 -1.66 2.05
O -2.25 -1.28 2.61
O -0.36 -2.51 2.62
C -1.64 -0.35 0.03
H 2.85 2.78 -0.52
H 1.64 3.95 -1.04
H 1.48 3.16 0.54
H 0.04 1.46 0.54
H -1.10 0.50 -1.91
H 1.16 -0.87 -1.72
H -0.33 -1.80 -1.89
H 0.46 -2.80 0.14
H 1.25 -1.31 0.67
H -0.73 -2.71 3.48
H -2.48 -0.85 -0.46
H -2.04 0.44 0.66

CC(=O)N[C@H]1CCN(C(C)(C)C)C1, C10H20N2O:

Frequencies (harmonic, cm-1): 28, 43, 53, 58, 95, 116, 197, 206, 230, 258, 267, 284, 335, 347, 362, 372, 433, 454, 472, 485, 509, 570, 610, 653, 762, 792, 822, 859, 920, 927, 942, 954, 957, 959, 1010, 1011, 1042, 1044, 1049, 1060, 1079, 1104, 1146, 1178, 1220, 1239, 1252, 1259, 1279, 1280, 1294, 1298, 1330, 1360, 1377, 1389, 1402, 1402, 1408, 1426, 1480, 1484, 1490, 1493, 1495, 1497, 1510, 1512, 1514, 1527, 1537, 1540, 1738, 2961, 2989, 3036, 3036, 3041, 3056, 3073, 3086, 3105, 3111, 3114, 3116, 3120, 3122, 3123, 3129, 3133, 3137, 3151, 3624
Zero-point energy: 186.3 kcal/mol
Entropy at 298.15 K (vibrations below 60 cm^-1 counted as 60): 505.9 J/(mol K)
Rotational constants (GHz): 1.634, 0.410, 0.385

33
CC(=O)N[C@H]1CCN(C(C)(C)C)C1 C10H20N2O
C 1.72 1.48 -3.80
C 0.81 2.05 -2.74
O 0.17 3.07 -2.92
N 0.76 1.37 -1.57
C -0.18 1.73 -0.53
C -1.58 1.16 -0.78
C -1.56 -0.23 -0.12
N -0.21 -0.35 0.46
C -0.05 -1.34 1.54
C 1.43 -1.49 1.85
C -0.80 -0.96 2.82
C -0.57 -2.68 1.03
C 0.21 1.02 0.75
H 2.32 0.65 -3.43
H 1.11 1.14 -4.63
H 2.37 2.27 -4.16
H 1.14 0.44 -1.52
H -0.18 2.82 -0.44
H -1.81 1.14 -1.84
H -2.33 1.80 -0.30
H -1.72 -1.03 -0.84
H -2.34 -0.30 0.64
H 1.85 -0.58 2.28
H 1.99 -1.73 0.94
H 1.58 -2.29 2.57
H -0.41 -0.04 3.26
H -0.69 -1.75 3.56
H -1.87 -0.83 2.65
H -0.36 -3.46 1.76
H -0.08 -2.94 0.09
H -1.65 -2.66 0.86
H -0.33 1.47 1.60
H 1.28 1.07 0.95

CC(=O)N[C@H]1CCN(C)C1, C7H14N2O:

Frequencies (harmonic, cm-1): 36, 55, 62, 103, 133, 214, 259, 297, 332, 385, 437, 461, 511, 598, 609, 652, 749, 818, 882, 907, 948, 954, 1001, 1012, 1044, 1060, 1066, 1097, 1137, 1154, 1192, 1223, 1237, 1265, 1270, 1283, 1299, 1328, 1366, 1377, 1392, 1409, 1457, 1480, 1494, 1495, 1501, 1506, 1511, 1530, 1543, 1741, 2933, 2943, 2948, 3056, 3078, 3080, 3089, 3096, 3124, 3130, 3136, 3137, 3151, 3623
Zero-point energy: 133.5 kcal/mol
Entropy at 298.15 K (vibrations below 60 cm^-1 counted as 60): 431.2 J/(mol K)
Rotational constants (GHz): 2.933, 0.723, 0.670

24
CC(=O)N[C@H]1CCN(C)C1 C7H14N2O
C -2.37 0.39 2.74
C -1.28 1.09 1.95
O -0.73 2.09 2.37
N -0.97 0.52 0.76
C 0.15 1.00 -0.03
C 1.49 0.39 0.44
C 1.73 -0.78 -0.54
N 0.47 -0.91 -1.27
C 0.62 -1.63 -2.52
C 0.02 0.46 -1.44
H -3.09 1.14 3.06
H -2.87 -0.38 2.17
H -1.92 -0.05 3.63
H -1.31 -0.40 0.55
H 0.16 2.09 0.04
H 1.42 0.07 1.47
H 2.30 1.12 0.37
H 2.55 -0.54 -1.23
H 1.98 -1.72 -0.04
H 0.96 -2.64 -2.32
H 1.34 -1.14 -3.19
H -0.34 -1.69 -3.03
H 0.68 1.02 -2.12
H -1.00 0.51 -1.82